## Conformers, calculated (gas phase, atoms numbered as in the SMILES, hydrogens last, ±0.1 kcal/mol)

### CO[C@H]1S[C@H](NC(C)=O)[C@H]2CCN[C@@H](Cl)CC[C@@H]21

conformer: shape | energy above the lowest (kcal/mol)
1: C1-O2-C3-S4 69°; S4-C5-N6-C7 126°; C5-N6-C7-C8 -174° | 0.00
2: C1-O2-C3-S4 69°; S4-C5-N6-C7 129°; C5-N6-C7-C8 -177° | 0.08
3: C1-O2-C3-S4 69°; S4-C5-N6-C7 123°; C5-N6-C7-C8 -178° | 1.94
4: C1-O2-C3-S4 73°; S4-C5-N6-C7 -66°; C5-N6-C7-C8 171° | 2.84

### CO[C@H]1S[C@H](NC(C)=O)[C@@H]2CCN[C@@H](Cl)CC[C@@H]21

1: C1-O2-C3-S4 69°; S4-C5-N6-C7 160°; C5-N6-C7-C8 180° | 0.00
2: C1-O2-C3-S4 -66°; S4-C5-N6-C7 147°; C5-N6-C7-C8 -175° | 1.60
3: C1-O2-C3-S4 68°; S4-C5-N6-C7 138°; C5-N6-C7-C8 -169° | 2.66

### CO[C@H]1S[C@@H](NC(C)=O)[C@H]2CCN[C@H](Cl)CC[C@H]21

1: C1-O2-C3-S4 69°; S4-C5-N6-C7 -152°; C5-N6-C7-C8 178° | 0.00
2: C1-O2-C3-S4 70°; S4-C5-N6-C7 -129°; C5-N6-C7-C8 173° | 0.18
3: C1-O2-C3-S4 69°; S4-C5-N6-C7 -99°; C5-N6-C7-C8 -14° | 2.73
4: C1-O2-C3-S4 68°; S4-C5-N6-C7 -122°; C5-N6-C7-C8 177° | 2.97
5: C1-O2-C3-S4 68°; S4-C5-N6-C7 -158°; C5-N6-C7-C8 -180° | 3.84

### CS(=O)(=O)c1ccc(OCc2nnc([N+](=O)[O-])nc2N)cc1

1: C1-S2-C5-C6 -91°; C7-C8-O9-C10 175°; C8-O9-C10-C11 -69°; O9-C10-C11-N12 132°; N13-C14-N15-O16 -60° | 0.00
2: C1-S2-C5-C6 -92°; C7-C8-O9-C10 -179°; C8-O9-C10-C11 72°; O9-C10-C11-N12 -133°; N13-C14-N15-O16 -122° | 0.18
3: C1-S2-C5-C6 91°; C7-C8-O9-C10 178°; C8-O9-C10-C11 -73°; O9-C10-C11-N12 133°; N13-C14-N15-O16 65° | 0.27
4: C1-S2-C5-C6 88°; C7-C8-O9-C10 180°; C8-O9-C10-C11 179°; O9-C10-C11-N12 -130°; N13-C14-N15-O16 60° | 1.18

### N#Cc1cccc(C(=O)NCBr)c1

1: C6-C7-C8-O9 -23°; C7-C8-N10-C11 171°; C8-N10-C11-Br12 -90° | 0.00
2: C6-C7-C8-O9 -152°; C7-C8-N10-C11 -171°; C8-N10-C11-Br12 92° | 0.26
3: C6-C7-C8-O9 -133°; C7-C8-N10-C11 9°; C8-N10-C11-Br12 -105° | 3.23
4: C6-C7-C8-O9 42°; C7-C8-N10-C11 8°; C8-N10-C11-Br12 -104° | 3.26
5: C6-C7-C8-O9 -131°; C7-C8-N10-C11 34°; C8-N10-C11-Br12 70° | 3.46

### CC(=O)Oc1nc(S(C)(=O)=O)cs1

1: C1-C2-O4-C5 175°; C2-O4-C5-N6 -83°; N6-C7-S8-C9 60° | 0.00
2: C1-C2-O4-C5 174°; C2-O4-C5-N6 -77°; N6-C7-S8-C9 59° | 0.02
3: C1-C2-O4-C5 175°; C2-O4-C5-N6 -94°; N6-C7-S8-C9 -57° | 0.62
4: C1-C2-O4-C5 -176°; C2-O4-C5-N6 115°; N6-C7-S8-C9 59° | 0.62